**Electron affinities of radicals, computed (isolated molecules, 298.15 K, machine-learned potential, ±0.02 eV)**

radical: anion; electron affinity (eV)
CC(=O)Oc1cccc(CC[NH])c1: CC(=O)Oc1cccc(CC[NH-])c1; 1.077
COC1C[C](C#N)CCC1=O: COC1C[C-](C#N)CCC1=O; 1.784
CO[C]1CC(C#N)CCC1=O: CO[C-]1CC(C#N)CCC1=O; 1.812
[O]Nc1nncn1C=O: O=Cn1cnnc1N[O-]; 2.137
COCCC(=S)O[CH]C(C)=O: COCCC(=S)O[CH-]C(C)=O; 2.248
[CH2]C(=O)Oc1cccc(CCN)c1: [CH2-]C(=O)Oc1cccc(CCN)c1; 2.282
COC1CC(C#N)C[CH]C1=O: COC1CC(C#N)C[CH-]C1=O; 2.296
[CH2]C(=O)COC(=S)CCOC: [CH2-]C(=O)COC(=S)CCOC; 2.324
O=Cn1cnnc1[N]O: O=Cn1cnnc1[N-]O; 2.500
[S]c1c(Cl)cccc1Br: [S-]c1c(Cl)cccc1Br; 2.871